Calculated tautomers (gas phase, 298.15 K, machine-learned potential, ±0.03 eV)

tautomer A                         tautomer B                          ΔH (A to B) (eV)  ΔG (A to B) (eV)
COC(=O)c1cccc2cc(C(F)(F)F)[nH]c12  COC(=O)C1C=CC=C2C=C(C(F)(F)F)N=C21  1.862             1.825
COC(=O)c1cccc2cc(C3CC3)[nH]c12     COC(=O)C1C=CC=C2C=C(C3CC3)N=C21     1.874             1.835
COC(=O)c1cccc2cc(C=O)[nH]c12       COC(=O)c1cccc2c1=NC(=CO)C=2         1.304             1.309
COC(=O)c1cccc2cc(C=O)[nH]c12       COC(=O)c1cccc2c1=NC(C=O)C=2         1.839             1.801
COC(=O)c1cccc2cc(C=O)[nH]c12       COC(=O)C1C=CC=C2C=C(C=O)N=C21       2.001             1.955
COC(=O)c1cccc2cc(CO)[nH]c12        COC(=O)C1C=CC=C2C=C(CO)N=C21        1.846             1.814
COC(=O)c1cccc2cc(F)[nH]c12         COC(=O)C1C=CC=C2C=C(F)N=C21         1.709             1.674
COC(=O)c1cccc2cc(N(C)C)[nH]c12     COC(=O)C1C=CC=C2C=C(N(C)C)N=C21     1.610             1.568
COC(=O)c1cccc2cc(NC(C)=O)[nH]c12   C=C(O)N=C1C=C2C=CCC(C(=O)OC)C2=N1   2.836             2.859
COC(=O)c1cccc2cc(NC(C)=O)[nH]c12   COC(=O)c1cccc2c1NC(=NC(C)=O)C2      0.231             0.248
COC(=O)c1cccc2cc(NC(C)=O)[nH]c12   COC(=O)C1C=CC=C2CC(=NC(C)=O)N=C21   2.021             1.996
COC(=O)c1cccc2cc(NC(C)=O)[nH]c12   C=C(O)Nc1cc2cccc(C(=O)OC)c2[nH]1    1.084             1.108
COC(=O)c1cccc2cc(SC)[nH]c12        COC(=O)C1C=CC=C2C=C(SC)N=C21        1.796             1.763